Conformers (calculated, isolated molecules, atoms numbered as in the SMILES, hydrogens last, from a machine-learned potential, ±0.4 kJ/mol)

**Fc1ccc(/C=N/CC(F)F)cc1**

conformer: shape, relative energy (kJ/mol)
1: C4-C5-C6-N7 0°; C6-N7-C8-C9 120°; N7-C8-C9-F10 -69°, 0.0
2: C4-C5-C6-N7 1°; C6-N7-C8-C9 115°; N7-C8-C9-F10 -60°, 8.0
3: C4-C5-C6-N7 -179°; C6-N7-C8-C9 179°; N7-C8-C9-F10 59°, 15.1

**Fc1ccc(/C=N/CC2CCC2)cc1**

1: C4-C5-C6-N7 1°; C6-N7-C8-C9 114°; N7-C8-C9-C10 -174°, 0.0
2: C4-C5-C6-N7 1°; C6-N7-C8-C9 116°; N7-C8-C9-C10 -175°, 0.0
3: C4-C5-C6-N7 180°; C6-N7-C8-C9 -124°; N7-C8-C9-C10 -51°, 1.3
4: C4-C5-C6-N7 1°; C6-N7-C8-C9 120°; N7-C8-C9-C10 65°, 1.7

**Fc1ccc(/C=N/CCCl)cc1**

1: C4-C5-C6-N7 -180°; C6-N7-C8-C9 -113°; N7-C8-C9-Cl10 69°, 0.0
2: C4-C5-C6-N7 0°; C6-N7-C8-C9 -123°; N7-C8-C9-Cl10 -177°, 2.0

**Fc1ccc(/C=N/CCc2ccccc2)cc1**

1: C4-C5-C6-N7 0°; C6-N7-C8-C9 -108°; N7-C8-C9-C10 67°; C8-C9-C10-C11 87°, 0.0
2: C4-C5-C6-N7 177°; C6-N7-C8-C9 107°; N7-C8-C9-C10 -69°; C8-C9-C10-C11 88°, 0.1
3: C4-C5-C6-N7 -178°; C6-N7-C8-C9 121°; N7-C8-C9-C10 177°; C8-C9-C10-C11 95°, 4.6
4: C4-C5-C6-N7 1°; C6-N7-C8-C9 -118°; N7-C8-C9-C10 -177°; C8-C9-C10-C11 -86°, 4.6
5: C4-C5-C6-N7 179°; C6-N7-C8-C9 122°; N7-C8-C9-C10 64°; C8-C9-C10-C11 89°, 7.2

**Fc1ccc(/C=N\CS)cc1**

1: C4-C5-C6-N7 -44°; C6-N7-C8-S9 102°; N7-C8-S9-H17 53°, 0.0
2: C4-C5-C6-N7 142°; C6-N7-C8-S9 -137°; N7-C8-S9-H17 -57°, 5.8
3: C4-C5-C6-N7 141°; C6-N7-C8-S9 104°; N7-C8-S9-H17 179°, 6.7
4: C4-C5-C6-N7 111°; C6-N7-C8-S9 -104°; N7-C8-S9-H17 -57°, 7.7
5: C4-C5-C6-N7 -65°; C6-N7-C8-S9 -86°; N7-C8-S9-H17 75°, 9.9

19
Fc1ccc(/C=N\CS)cc1 conformer 1, 0.0 kJ/mol
F -0.37 -2.51 -3.19
C -0.05 -1.79 -2.11
C -1.05 -1.41 -1.24
C -0.72 -0.65 -0.12
C 0.61 -0.29 0.12
C 1.03 0.49 1.30
N 0.51 1.53 1.84
C -0.66 2.14 1.25
S -2.17 1.72 2.17
C 1.60 -0.73 -0.76
C 1.28 -1.47 -1.89
H -2.07 -1.70 -1.44
H -1.49 -0.37 0.58
H 1.95 0.14 1.78
H -0.52 3.22 1.30
H -0.85 1.86 0.22
H -1.70 2.09 3.36
H 2.63 -0.47 -0.57
H 2.03 -1.80 -2.59

19
Fc1ccc(/C=N\CS)cc1 conformer 2, 5.8 kJ/mol
F 3.52 -0.25 2.16
C 2.36 0.04 1.55
C 2.23 1.26 0.91
C 1.03 1.56 0.28
C -0.02 0.64 0.28
C -1.28 1.02 -0.41
N -2.07 0.32 -1.12
C -1.77 -1.06 -1.41
S -2.13 -1.44 -3.15
C 0.13 -0.57 0.96
C 1.33 -0.88 1.60
H 3.06 1.96 0.91
H 0.90 2.51 -0.22
H -1.56 2.07 -0.29
H -2.38 -1.70 -0.78
H -0.72 -1.33 -1.28
H -3.41 -1.06 -3.10
H -0.68 -1.27 1.01
H 1.46 -1.81 2.13

19
Fc1ccc(/C=N\CS)cc1 conformer 3, 6.7 kJ/mol
F 2.99 -0.57 -2.62
C 1.89 -0.58 -1.86
C 1.31 -1.79 -1.55
C 0.16 -1.79 -0.77
C -0.38 -0.59 -0.28
C -1.61 -0.68 0.54
N -1.96 -0.03 1.58
C -1.07 0.95 2.16
S -1.72 2.60 1.69
C 0.23 0.61 -0.63
C 1.37 0.63 -1.43
H 1.74 -2.71 -1.92
H -0.32 -2.73 -0.53
H -2.31 -1.45 0.22
H -1.13 0.86 3.24
H -0.03 0.86 1.83
H -0.77 3.29 2.34
H -0.21 1.55 -0.31
H 1.84 1.55 -1.71

19
Fc1ccc(/C=N\CS)cc1 conformer 4, 7.7 kJ/mol
F -3.97 -0.26 0.64
C -2.71 -0.02 0.24
C -2.08 1.13 0.67
C -0.78 1.37 0.25
C -0.11 0.46 -0.57
C 1.28 0.74 -1.00
N 2.34 0.13 -0.65
C 2.26 -0.94 0.33
S 2.83 -0.35 1.95
C -0.78 -0.70 -0.98
C -2.09 -0.95 -0.58
H -2.61 1.82 1.31
H -0.27 2.27 0.57
H 1.42 1.57 -1.69
H 1.25 -1.31 0.51
H 2.89 -1.76 0.00
H 4.04 0.03 1.52
H -0.27 -1.40 -1.63
H -2.62 -1.83 -0.89

**Fc1ccc(C/N=C/CCl)cc1**

1: C4-C5-C6-N7 59°; C5-C6-N7-C8 119°; N7-C8-C9-Cl10 -125°, 0.0
2: C4-C5-C6-N7 63°; C5-C6-N7-C8 116°; N7-C8-C9-Cl10 -124°, 0.2
3: C4-C5-C6-N7 140°; C5-C6-N7-C8 -126°; N7-C8-C9-Cl10 121°, 0.2
4: C4-C5-C6-N7 47°; C5-C6-N7-C8 123°; N7-C8-C9-Cl10 126°, 0.4
5: C4-C5-C6-N7 107°; C5-C6-N7-C8 -121°; N7-C8-C9-Cl10 -126°, 0.6